## Isomers (calculated, gas phase, 298.15 K)

### C6H11BrClNO (±0.009 eV)

isomer: enthalpy above the lowest of these (eV)
C[C@@]1(Br)CCN(CO)[C@@H]1Cl: 0.288
C[C@@]1(Br)CCN(CO)[C@H]1Cl: 0.000

### C3H11B2NO2 (±0.016 eV)

CN(C)CBB(O)O: 2.446
CN(C)BCB(O)O: 0.000

### C10H9F3O (±0.03 eV)

C=C(O)Cc1ccc(C(F)(F)F)cc1: 0.174
C/C(O)=C/c1ccc(C(F)(F)F)cc1: 0.000